**Enthalpies of isomers, computed (gas phase, 298.15 K, machine-learned potential, ±0.6 kcal/mol)**

**C5H9NO4**

isomer: enthalpy above the lowest of these (kcal/mol)
COCC/C(O)=C/[N+](=O)[O-]: 14.0
C[C@H](O)CC(=O)C[N+](=O)[O-]: 0.0
O=[N+]([O-])/C=C(\O)CCCO: 3.8

**C11H11F3O**

FC(F)(F)OCc1cccc(C2CC2)c1: 28.4
CC(=O)c1cccc(CCC(F)(F)F)c1: 0.0
CC(=O)CCc1cccc(C(F)(F)F)c1: 4.2